**Conformers, computed (gas phase, atoms numbered as in the SMILES, hydrogens last, ±0.4 kJ/mol)**

**O=C(CCCl)C(=O)CC1CCC1**

conformer: shape | energy above the lowest (kJ/mol)
- 1: O1-C2-C3-C4 -1°; C2-C3-C4-Cl5 -180°; O1-C2-C6-O7 179°; C2-C6-C8-C9 -178°; C6-C8-C9-C10 175° | 0.00
- 2: O1-C2-C3-C4 -38°; C2-C3-C4-Cl5 -67°; O1-C2-C6-O7 -158°; C2-C6-C8-C9 68°; C6-C8-C9-C10 62° | 0.51
- 3: O1-C2-C3-C4 20°; C2-C3-C4-Cl5 72°; O1-C2-C6-O7 175°; C2-C6-C8-C9 175°; C6-C8-C9-C10 -174° | 0.54
- 4: O1-C2-C3-C4 21°; C2-C3-C4-Cl5 71°; O1-C2-C6-O7 169°; C2-C6-C8-C9 -175°; C6-C8-C9-C10 68° | 0.69
- 5: O1-C2-C3-C4 0°; C2-C3-C4-Cl5 179°; O1-C2-C6-O7 -180°; C2-C6-C8-C9 78°; C6-C8-C9-C10 171° | 1.10

**O=C(CCCl)C(=O)C[C@@H]1CO1**

- 1: O1-C2-C3-C4 -3°; C2-C3-C4-Cl5 -178°; O1-C2-C6-O7 -156°; C2-C6-C8-C9 82°; C6-C8-C9-C10 45° | 0.00
- 2: O1-C2-C3-C4 -18°; C2-C3-C4-Cl5 -72°; O1-C2-C6-O7 -178°; C2-C6-C8-C9 -168°; C6-C8-C9-C10 151° | 4.03
- 3: O1-C2-C3-C4 2°; C2-C3-C4-Cl5 180°; O1-C2-C6-O7 178°; C2-C6-C8-C9 -165°; C6-C8-C9-C10 149° | 4.05
- 4: O1-C2-C3-C4 129°; C2-C3-C4-Cl5 -52°; O1-C2-C6-O7 160°; C2-C6-C8-C9 -63°; C6-C8-C9-C10 -82° | 4.77
- 5: O1-C2-C3-C4 -1°; C2-C3-C4-Cl5 180°; O1-C2-C6-O7 178°; C2-C6-C8-C9 89°; C6-C8-C9-C10 -91° | 5.14

**O=C(CCCl)C(=O)Cc1ccc(C(F)(F)F)cc1**

- 1: O1-C2-C3-C4 -125°; C2-C3-C4-Cl5 56°; O1-C2-C6-O7 -155°; C2-C6-C8-C9 75°; C6-C8-C9-C10 76° | 0.00
- 2: O1-C2-C3-C4 -33°; C2-C3-C4-Cl5 -67°; O1-C2-C6-O7 -155°; C2-C6-C8-C9 72°; C6-C8-C9-C10 80° | 2.23
- 3: O1-C2-C3-C4 1°; C2-C3-C4-Cl5 -180°; O1-C2-C6-O7 -168°; C2-C6-C8-C9 78°; C6-C8-C9-C10 -101° | 2.59
- 4: O1-C2-C3-C4 -19°; C2-C3-C4-Cl5 -71°; O1-C2-C6-O7 176°; C2-C6-C8-C9 -82°; C6-C8-C9-C10 -78° | 2.85
- 5: O1-C2-C3-C4 19°; C2-C3-C4-Cl5 71°; O1-C2-C6-O7 -175°; C2-C6-C8-C9 81°; C6-C8-C9-C10 80° | 2.96

**O=C(CCO)C(=O)CB(O)O**

- 1: O1-C2-C3-C4 -3°; C2-C3-C4-O5 65°; C3-C4-O5-H16 -71°; O1-C2-C6-O7 -159°; C2-C6-C8-B9 -77°; hydrogen bond O5-H···O1 2.27 Å; hydrogen bond O10-H···O1 1.92 Å | 0.00
- 2: O1-C2-C3-C4 91°; C2-C3-C4-O5 -178°; C3-C4-O5-H16 -73°; O1-C2-C6-O7 -166°; C2-C6-C8-B9 -78°; hydrogen bond O10-H···O1 1.96 Å | 20.41
- 3: O1-C2-C3-C4 105°; C2-C3-C4-O5 -179°; C3-C4-O5-H16 -177°; O1-C2-C6-O7 169°; C2-C6-C8-B9 77°; hydrogen bond O11-H···O1 1.97 Å | 22.27
- 4: O1-C2-C3-C4 -98°; C2-C3-C4-O5 -178°; C3-C4-O5-H16 70°; O1-C2-C6-O7 -174°; C2-C6-C8-B9 68° | 28.71